**Reaction enthalpies from bond strengths (calculated, isolated molecules, 298.15 K, bond dissociation enthalpies in kJ/mol, ±1.8 kJ/mol)**

C=CNCC(=O)O + OO (hydrogen peroxide) -> O (water) + C=CNC(O)C(=O)O; broken H-C in C=CNCC(=O)O 332.0, O-O in OO (hydrogen peroxide) 209.5; formed H-O in O (water) 496.4, C-O in C=CNC(O)C(=O)O 320.5; ΔH 541.5 - 816.9 = -275.4 kJ/mol

OCOO + C (methane) -> COOCO + [H][H] (hydrogen); broken O-H in OCOO 365.6, C-H in C (methane) 438.0; formed O-C in COOCO 286.4, H-H in [H][H] (hydrogen) 435.4; ΔH 803.6 - 721.8 = 81.8 kJ/mol

COC(N)CCN + [H][H] (hydrogen) -> COCCCN + N (ammonia); broken C-N in COC(N)CCN 366.6, H-H in [H][H] (hydrogen) 435.4; formed C-H in COCCCN 397.0, N-H in N (ammonia) 448.6; ΔH 802.0 - 845.6 = -43.6 kJ/mol

CSC1CC1 (methylthiocyclopropane) + CCl (chloromethane) -> CSC (dimethyl sulfide) + ClC1CC1 (chlorocyclopropane); broken S-C in CSC1CC1 (methylthiocyclopropane) 344.3, C-Cl in CCl (chloromethane) 349.7; formed S-C in CSC (dimethyl sulfide) 304.5, C-Cl in ClC1CC1 (chlorocyclopropane) 383.8; ΔH 694.0 - 688.3 = 5.7 kJ/mol